Geometry (computed, gas phase, Å, at the energy minimum):

9
C2H4O2Si
H 2.3927 0.8453 -0.5753
C 1.4999 0.6188 0.0298
H -2.1896 -1.0546 -0.6277
H -1.7846 0.8280 0.8487
H -0.8964 -1.3540 1.4039
C 0.3404 -0.0383 -0.7075
O 0.4679 -0.2780 -1.8920
Si -1.2459 -0.4319 0.3116
O 1.4155 0.8647 1.2086

Structure: O=CC(=O)[SiH3]

13
C6H4O3
H 2.6070 0.4707 1.6223
H 3.1233 -0.2861 -0.9519
O 1.0767 -0.3423 -1.1496
H -0.1347 0.5165 1.7650
C -1.3017 -0.2581 -0.8802
O -2.4821 0.3430 1.1565
O -1.5177 -0.5971 -2.0279
C 0.0272 -0.0962 -0.3161
C 0.4829 0.2678 0.9222
C -2.5191 0.0100 0.0001
C 1.9017 0.2431 0.8438
C 2.1966 -0.1317 -0.4302
H -3.4599 -0.1395 -0.5539

Structure: O=CC(=O)c1ccco1